**Vibrations, computed (isolated molecules, harmonic)**

**C#C[C@H]1CC[C@H](F)[C@H](N)C1, C8H12FN**

Harmonic vibrations (cm^-1): 96, 106, 157, 209, 236, 267, 298, 352, 377, 398, 425, 554, 586, 641, 646, 653, 698, 774, 825, 872, 889, 914, 946, 993, 1019, 1048, 1050, 1101, 1144, 1154, 1174, 1202, 1223, 1285, 1320, 1338, 1347, 1369, 1373, 1382, 1392, 1410, 1439, 1482, 1488, 1501, 1664, 2165, 3040, 3044, 3048, 3052, 3060, 3061, 3098, 3107, 3113, 3462, 3492, 3577
Zero-point energy: 497.3 kJ/mol
Entropy at 298.15 K (vibrations below 60 cm^-1 counted as 60): 397.4 J/(mol K)
Rotational constants (GHz): 2.027, 1.098, 0.891

**C#C[C@H]1CC[C@H](F)[C@@H](N)C1, C8H12FN**

Harmonic vibrations (cm^-1): 84, 125, 150, 205, 251, 291, 308, 340, 368, 391, 438, 499, 525, 552, 588, 650, 651, 794, 853, 884, 902, 938, 997, 1005, 1054, 1070, 1087, 1115, 1125, 1156, 1187, 1240, 1252, 1277, 1303, 1320, 1340, 1349, 1360, 1385, 1400, 1413, 1445, 1493, 1500, 1508, 1656, 2173, 2958, 3019, 3040, 3043, 3045, 3059, 3092, 3100, 3106, 3462, 3505, 3591
Zero-point energy: 496.6 kJ/mol
Entropy at 298.15 K (vibrations below 60 cm^-1 counted as 60): 399.8 J/(mol K)
Rotational constants (GHz): 2.593, 0.836, 0.661

**CCN(C)Nc1nnns1, C4H9N5S**

Harmonic vibrations (cm^-1): 44, 64, 108, 125, 221, 238, 263, 284, 368, 405, 467, 479, 551, 584, 631, 662, 708, 745, 819, 862, 938, 1002, 1068, 1072, 1110, 1118, 1177, 1220, 1272, 1289, 1327, 1354, 1394, 1416, 1428, 1460, 1494, 1499, 1501, 1509, 1520, 1575, 2964, 2975, 3052, 3088, 3098, 3132, 3138, 3144, 3482
Zero-point energy: 391.4 kJ/mol
Entropy at 298.15 K (vibrations below 60 cm^-1 counted as 60): 418.9 J/(mol K)
Rotational constants (GHz): 2.330, 0.714, 0.685

**N[C@H]1CC[C@H](C=O)C1, C6H11NO**

Harmonic vibrations (cm^-1): 27, 83, 199, 239, 291, 359, 392, 408, 616, 656, 700, 800, 843, 880, 894, 926, 937, 984, 993, 1025, 1046, 1077, 1129, 1172, 1191, 1227, 1235, 1272, 1316, 1343, 1351, 1371, 1388, 1398, 1421, 1487, 1494, 1504, 1658, 1776, 2912, 3009, 3047, 3058, 3062, 3069, 3097, 3115, 3129, 3496, 3582
Zero-point energy: 440.7 kJ/mol
Entropy at 298.15 K (vibrations below 60 cm^-1 counted as 60): 367.7 J/(mol K)
Rotational constants (GHz): 4.173, 1.419, 1.297

**N[C@H]1CC[C@@H](C=O)C1, C6H11NO**

Harmonic vibrations (cm^-1): 87, 99, 160, 264, 320, 359, 406, 410, 567, 685, 727, 809, 838, 855, 898, 906, 933, 992, 1001, 1030, 1040, 1066, 1124, 1167, 1191, 1218, 1231, 1262, 1312, 1327, 1342, 1357, 1385, 1390, 1416, 1487, 1495, 1512, 1656, 1772, 2921, 3015, 3049, 3053, 3058, 3066, 3096, 3112, 3116, 3501, 3592
Zero-point energy: 440.7 kJ/mol
Entropy at 298.15 K (vibrations below 60 cm^-1 counted as 60): 362.8 J/(mol K)
Rotational constants (GHz): 3.236, 1.817, 1.541

**Cc1nc2ccc(Cl)cc2[nH]1, C8H7ClN2**

Harmonic vibrations (cm^-1): 84, 93, 189, 199, 272, 311, 362, 365, 427, 443, 486, 561, 610, 673, 687, 717, 766, 831, 856, 857, 936, 963, 989, 1031, 1068, 1086, 1139, 1216, 1245, 1300, 1309, 1354, 1407, 1429, 1486, 1493, 1494, 1517, 1596, 1628, 1673, 3048, 3112, 3166, 3206, 3211, 3220, 3675
Zero-point energy: 357.6 kJ/mol
Entropy at 298.15 K (vibrations below 60 cm^-1 counted as 60): 395.4 J/(mol K)
Rotational constants (GHz): 3.226, 0.517, 0.447